# Computed reaction enthalpies from bond strengths (gas phase, 298.15 K, bond dissociation enthalpies in kJ/mol, ±1.8 kJ/mol)

NCC(O)Cl + BrBr -> OC(Cl)Br + NCBr: ΔH -6.9 kJ/mol
  broken: C-C in NCC(O)Cl 354.4, Br-Br in BrBr 192.5
  formed: C-Br in OC(Cl)Br 268.7, C-Br in NCBr 285.1